# Proton affinities (computed, isolated molecules, 298.15 K, ±2 kJ/mol)

## CC(=O)CNCC(N)=O

| ion formed | atom | proton affinity (kJ/mol) |
| --- | --- | --- |
| CC(=O)C[NH2+]CC(N)=O | N | 944.8 |
| CC(=O)CNCC(N)=[OH+] | O | 936.0 |

## CC(=O)CNCF

| ion formed | atom | proton affinity (kJ/mol) |
| --- | --- | --- |
| CC(=O)C[NH2+]CF | N | 882.2 |
| CC(=[OH+])CNCF | O | 850.3 |

## CC(=O)CNCN(C)C

| ion formed | atom | proton affinity (kJ/mol) |
| --- | --- | --- |
| CC(=O)CNC[NH+](C)C | N | 1006.8 |
| CC(=O)C[NH2+]CN(C)C | N | 949.6 |

## CC(=O)CNCNC(C)=O

| ion formed | atom | proton affinity (kJ/mol) |
| --- | --- | --- |
| CC(=O)C[NH2+]CNC(C)=O | N | 949.2 |
| CC(=O)CNCNC(C)=[OH+] | O | 942.2 |
| CC(=O)NCNCC(C)=[OH+] | O | 901.6 |

## CC(=O)CNCO

| ion formed | atom | proton affinity (kJ/mol) |
| --- | --- | --- |
| CC(=O)C[NH2+]CO | N | 921.9 |
| CC(=[OH+])CNCO | O | 890.5 |

## CC(=O)CNCOC(C)=O

| ion formed | atom | proton affinity (kJ/mol) |
| --- | --- | --- |
| CC(=O)C[NH2+]COC(C)=O | N | 930.8 |